Bonds broken and formed (computed, gas phase, 298.15 K, bond dissociation enthalpies in kcal/mol, ±0.6 kcal/mol):

CC(=O)Oc1cc(N(C)C)[nH]n1 + S (hydrogen sulfide) -> CS (methanethiol) + CN(C)c1cc(OC=O)n[nH]1: ΔH 11.8 kcal/mol
  broken: C-C in CC(=O)Oc1cc(N(C)C)[nH]n1 93.3, S-H in S (hydrogen sulfide) 90.9
  formed: C-S in CS (methanethiol) 74.4, C-H in CN(C)c1cc(OC=O)n[nH]1 98.0